Geometry, computed (gas phase, Å, at the energy minimum):

51
C17H27F3N2OS
H 0.733 2.184 -2.683
F 4.375 -3.306 2.788
C -3.780 1.281 1.475
H -4.606 2.642 -0.798
H -4.855 1.390 1.303
H 1.678 0.236 -2.039
C -0.043 2.298 -1.921
H -3.563 1.291 -1.173
O -0.210 -0.529 -2.384
C -3.050 2.351 0.660
C -3.504 1.346 2.971
S -2.711 3.358 -1.981
H -1.796 1.269 -2.731
H -1.205 2.274 1.766
H -3.736 2.335 3.367
C 3.234 -2.798 0.782
H -3.511 0.293 1.091
F 4.298 -4.847 1.281
H -3.313 3.330 1.074
C 0.224 1.231 -0.839
C 2.155 -0.625 0.559
H -1.114 3.108 0.240
H -2.459 1.134 3.196
C 4.487 -2.364 0.105
C -1.530 2.226 0.726
H -1.262 2.658 -3.647
C 3.612 -3.847 1.834
N 5.412 -1.938 -0.442
H 1.078 -2.781 -1.900
H -0.711 0.229 0.825
H -4.109 0.619 3.511
H 1.434 -3.811 0.299
H 1.029 1.634 -0.216
H 0.100 3.292 -1.498
F 2.537 -4.361 2.417
H 2.780 -4.213 -0.779
H -1.751 0.473 -0.545
C -3.568 2.309 -0.781
C 1.175 -1.145 -0.485
C -0.982 0.957 0.059
N 2.573 -1.702 1.459
C 0.778 -0.046 -1.474
H 0.276 -1.496 0.027
C 2.280 -3.402 -0.252
H 2.645 -1.977 -1.824
H 3.013 -0.160 0.052
C -1.402 2.278 -2.635
H 1.686 0.134 1.182
C 1.801 -2.329 -1.221
H 0.203 -1.154 -2.982
H 3.178 -1.331 2.181

Structure: CC[C@H]1CC[C@@H]([C@H](O)[C@H]2CC[C@](C#N)(C(F)(F)F)NC2)CCSC1

47
C14H29N3O
H -4.911 2.525 2.984
H 3.414 0.657 0.357
H -0.561 2.280 -1.136
H 4.266 -2.729 -1.041
H -1.542 0.944 -1.688
H 4.738 -1.018 1.392
C 0.039 0.425 -0.302
N -3.981 -1.556 0.543
H 3.095 -0.940 -2.845
H -2.734 -0.806 -0.889
C -3.950 1.000 1.786
C -4.367 2.443 2.044
H 1.938 -1.613 -1.006
N -1.634 -0.995 0.884
C -3.289 0.792 0.423
O 1.691 1.678 -1.481
C -1.058 1.371 -0.802
H -5.021 2.804 1.249
H -3.254 0.672 2.563
H -3.775 -2.505 0.261
H -1.578 1.813 1.226
H 5.278 -0.981 -2.528
C -2.093 1.738 0.263
H 5.190 0.163 -1.205
C 2.323 -0.585 -0.988
H -4.138 -1.557 1.542
H -0.676 -1.494 -0.945
H 5.782 -2.138 -0.388
H 2.209 -0.329 1.149
H 0.743 0.031 -2.281
H -1.728 -1.924 1.270
C 2.967 -0.338 0.368
H -3.510 3.111 2.099
C -0.465 -0.979 0.010
C 1.171 0.371 -1.323
N 3.346 -0.388 -2.036
H -4.029 1.028 -0.349
H 2.516 1.539 -1.967
H -4.841 0.374 1.853
H -2.480 2.734 0.046
H 3.547 -2.273 1.138
C -2.892 -0.671 0.188
C 4.753 -1.852 -0.609
H 0.322 -1.544 0.511
C 4.023 -1.411 0.669
H 0.440 0.858 0.619
C 4.717 -0.726 -1.630

Structure: CC[C@H]1CC[C@H]([C@@H](O)[C@@H]2CCCCN2)CN[C@H]1N

50
C19H30O
H 1.075 1.122 0.960
H 0.877 3.324 -0.176
H 2.222 -0.400 -0.501
H -1.057 -2.703 2.187
H -2.807 3.098 -0.501
C 0.270 -3.057 3.837
C -2.349 2.107 -0.497
H 1.157 -0.680 -5.126
H -2.884 1.498 -1.226
C 1.612 -1.181 4.518
C 0.475 0.334 0.497
H -0.344 -1.473 -4.652
C 1.427 -0.815 0.122
C 0.083 -0.951 2.660
H -0.294 2.976 1.107
H -0.632 4.231 -0.088
H 1.678 -3.114 5.456
H 0.255 2.949 -2.581
C 0.724 -1.941 -0.635
H -1.590 0.823 2.928
O -1.067 1.090 2.167
C 0.407 -0.746 -4.339
H -2.487 1.679 0.492
H 1.747 -0.384 -2.701
H 1.447 -2.720 -0.888
H -0.040 -4.085 3.962
C -0.534 -0.099 1.576
C 1.039 -0.406 3.519
H -1.691 -0.593 -0.940
H -0.618 -2.247 -2.274
H 2.354 -0.749 5.176
H 1.911 -1.216 1.012
C 1.042 -1.155 -3.016
C -0.108 0.874 -0.839
H -1.251 2.134 -3.018
H -0.079 0.227 -4.270
C -0.868 2.230 -0.860
C -0.187 3.245 0.060
H -1.296 3.754 -2.335
H -0.015 -2.408 0.021
H 1.634 -2.061 -3.169
C 1.232 -2.512 4.677
H -1.347 -0.672 1.118
C -0.302 -2.277 2.836
C -0.864 -0.246 -1.564
C 0.030 -1.444 -1.904
C -0.784 2.792 -2.285
H 0.794 1.081 -1.428
H -1.324 0.136 -2.475
H 1.327 0.631 3.402

Structure: CC[C@H]1CC[C@H]([C@H](O)c2ccccc2)[C@H](C(C)(C)C)C1

45
C13H26N4OSi
H 1.287 -2.900 -2.571
H -1.717 1.599 2.078
N 2.830 -0.484 -1.815
N 4.223 0.205 -0.220
H -3.162 1.181 1.174
C 0.145 -4.400 0.985
C 0.798 -0.598 -0.440
C 2.945 -3.490 0.152
H -4.451 2.945 1.667
H -0.925 -4.289 0.813
O 0.648 -1.749 0.317
H -1.812 0.054 -0.555
Si 1.120 -3.284 -0.130
C -4.169 3.753 0.993
H -0.359 -3.365 -2.115
C 0.113 0.575 0.239
H -2.423 4.804 0.318
H 0.911 -4.582 -2.210
H 4.881 -0.162 -2.224
H 1.350 2.108 -0.657
H -2.378 2.556 -0.730
C -0.457 3.020 0.082
H 0.417 -0.729 -1.457
N 3.030 0.096 0.317
H 3.533 -2.872 -0.527
C -2.107 1.434 1.068
H 3.213 -3.216 1.173
H 0.581 0.694 1.220
H -1.482 -0.637 1.028
H -0.017 3.229 1.063
H 3.241 -4.529 -0.007
H 0.345 -4.170 2.032
C 4.077 -0.150 -1.512
C -1.369 0.264 0.426
H -4.595 3.533 0.013
N 2.227 -0.310 -0.646
H -4.635 4.666 1.362
H 0.410 -5.444 0.814
C 0.292 1.861 -0.565
C -1.942 2.722 0.265
C -2.657 3.910 0.902
H -2.241 4.077 1.900
H -0.331 3.924 -0.518
H -0.091 1.702 -1.579
C 0.699 -3.551 -1.922

Structure: CC[C@@H]1CC[C@@H]([C@H](O[Si](C)(C)C)n2ncnn2)CC1

34
C11H20O3
H -0.800 1.025 1.845
C -0.322 -1.818 -2.904
C 2.095 1.847 0.464
H -1.000 -1.052 3.200
H -1.762 -1.714 -0.647
H -0.334 -2.031 1.352
H -0.520 -2.612 -2.180
H 0.652 -1.964 -0.095
C 0.831 -0.218 1.134
H 1.918 0.099 -0.679
H -1.605 1.154 -3.032
C 1.268 0.693 -0.033
C -1.185 -0.873 -0.259
C 0.005 -1.370 0.554
H 0.446 1.793 -1.692
C -1.942 0.574 -2.174
C -0.743 0.036 -1.407
O 1.826 3.016 0.358
C 0.086 1.190 -0.857
H -0.647 0.310 4.252
H -0.549 1.836 -0.250
H 1.737 -0.639 1.578
H -2.535 1.221 -1.528
C 0.105 0.558 2.236
H 0.748 1.378 2.565
C -0.249 -0.301 3.444
H -1.229 -1.638 -3.485
O 0.161 -0.645 -2.290
H 0.633 -0.822 3.820
H -1.869 -0.304 0.375
H -2.592 -0.228 -2.524
O 3.225 1.427 1.078
H 3.685 2.227 1.362
H 0.461 -2.153 -3.579

Structure: CC[C@H]1CC[C@](C)(OC)C[C@H]1C(=O)O

34
C11H20O3
C -0.066 1.566 0.666
O -0.679 2.859 0.664
H 0.264 3.758 -0.964
C 0.560 -0.390 -0.844
C -0.775 -0.813 1.224
H 0.102 -1.029 1.843
H -1.597 -1.388 1.649
O -0.126 -1.037 -3.069
O 2.026 -0.548 -2.702
H -2.057 0.850 0.759
H -0.815 -4.748 0.120
H -1.422 -1.167 -0.791
H 1.596 0.580 1.654
C 1.211 1.586 1.499
C 0.746 -0.715 -2.304
H 1.000 2.026 2.473
H 2.036 -0.719 -3.652
C -0.079 -2.749 -0.253
H 1.017 4.072 0.616
H 0.841 -2.866 0.329
H -1.336 -3.577 1.322
H -1.281 0.983 2.328
C 0.193 1.101 -0.767
H 1.520 -0.549 -0.347
H 0.163 -3.013 -1.284
H -0.539 4.808 0.212
C -1.123 0.669 1.295
H -2.075 -3.584 -0.278
C -0.505 -1.282 -0.204
H 1.998 2.164 1.016
H -0.719 1.268 -1.346
H 0.992 1.688 -1.223
C 0.068 3.914 0.100
C -1.137 -3.717 0.261

Structure: CC[C@H]1CC[C@](C)(OC)C[C@@H]1C(=O)O